Calculated positions (Å) and forces (eV/Å, ±0.009), a distorted molecule. Atoms in the order of the SMILES, hydrogens last

CS(=O)(=O)/C=C/C=C\S

Energy above the relaxed shape: 1.937 eV

atom x y z Fx Fy Fz
C1 -1.583 -2.338 1.446 4.953 4.353 -7.243
S2 -1.081 -0.598 1.699 6.074 -2.185 2.447
O3 0.305 -0.618 2.422 -4.270 -0.040 -2.985
O4 -2.124 -0.004 2.402 -2.761 1.796 1.377
C5 -0.948 0.187 0.126 2.624 -2.011 3.419
C6 0.277 0.555 -0.212 -2.115 0.893 -1.619
C7 0.429 1.283 -1.396 1.631 1.624 -3.428
C8 1.610 1.676 -1.965 1.516 -0.307 0.138
S9 3.208 1.315 -1.171 -1.104 0.084 -0.166
H10 -2.419 -2.257 0.860 -2.344 -0.313 -0.971
H11 -1.590 -2.760 2.295 -0.294 -3.152 6.050
H12 -0.698 -2.641 0.749 -1.610 -0.231 1.387
H13 -1.853 0.309 -0.277 -2.984 0.800 -2.019
H14 1.085 0.372 0.378 2.016 -0.712 1.756
H15 -0.391 1.504 -2.076 -0.375 -0.180 0.575
H16 1.796 2.145 -2.979 -0.957 -0.537 1.449
H17 3.967 1.963 -2.047 0.000 0.117 -0.167